Isomers, computed (gas phase, 298.15 K):

**C7H6BrN3O (±0.02 eV)**

isomer	ΔH relative to the lowest isomer listed (eV)
C=Cc1cnc(Br)nc1C(N)=O	0.000
COc1ccc(Br)c2nn[nH]c12	1.246

**C8H14N2O3S (±0.03 eV)**

isomer	ΔH relative to the lowest isomer listed (eV)
COC(=O)[C@H]1SCC[C@@H]1N(C)C(N)=O	0.000
CCO[C@H](COCO)c1cnc(N)s1	1.627
N#C[C@H]1CNCC[C@H]1S(=O)(=O)CCO	1.648
CCO[C@](C)(O)CCOc1nncs1	1.987
CC(=O)N[C@@]1(S)CC[C@H]([N+](=O)[O-])CC1	2.576
O=C(CCO)[C@H]1CCCN1/C(S)=N/O	2.660
C#C[C@H]1C[C@@H](S(N)(=O)=O)C[C@H](OC)N1	2.979
NS(=O)(=O)[C@H]1O[C@H]2C[C@@H]3CCNC[C@]312	3.027

**C8H10Cl2 (±0.02 eV)**

isomer	ΔH relative to the lowest isomer listed (eV)
C#C[C@H]1CC[C@@H](Cl)C[C@@H]1Cl	0.000
C#CC1(CC)CC(Cl)(Cl)C1	1.091

**C10H17NS (±0.01 eV)**

isomer	ΔH relative to the lowest isomer listed (eV)
CS[C@H]1CCCCC[C@@H](C#N)C1	0.000
CS[C@H]1CCCCC[C@H](C#N)C1	0.018

**C12H21N5O4 (±0.013 eV)**

isomer	ΔH relative to the lowest isomer listed (eV)
CN(CN1CC[C@](CN)(C[C@@H](O)C(=O)O)C1)c1nnco1	0.000
CN(CN1CC[C@](CN)(C[C@H](O)C(=O)O)C1)c1nnco1	0.081

**C14H15FN4O2S (±0.014 eV)**

isomer	ΔH relative to the lowest isomer listed (eV)
O=C(c1ccsc1)[C@]1(F)N[C@@H](/N=N/c2ccc[nH]2)CCCO1	0.000
O=C(c1ccsc1)[C@]1(F)N[C@H](/N=N/c2ccc[nH]2)CCCO1	0.155

**C14H20N2O2S (±0.013 eV)**

isomer	ΔH relative to the lowest isomer listed (eV)
O=C(Cc1nccs1)N[C@H]1CC[C@@H]2COCC[C@H]2C1	0.000
O=C(Cc1nccs1)N[C@H]1CC[C@@H]2COCC[C@@H]2C1	0.083
O=C(Cc1nccs1)N[C@H]1CC[C@H]2COCC[C@H]2C1	0.127
O=C(Cc1nccs1)N[C@H]1CC[C@H]2COCC[C@@H]2C1	0.283

**C9H15NO2 (±0.02 eV)**

isomer	ΔH relative to the lowest isomer listed (eV)
CC(=O)NCC(=O)CC1CCC1	0.000
C=CCN(C)C(=O)CCC(C)=O	0.064
CC(=O)CC(=O)N(C)CC1CC1	0.433
CC(=O)CN(C)C(=O)CC1CC1	0.466
CN(CC=O)C(=O)CC1CCC1	0.678
C=CC/C(O)=C/C(=O)CN(C)C	0.916
CC#CCC(=O)N(C)CCCO	1.177
C=CCCN(C)C(=O)C[C@H]1CO1	1.451